# Isomers of C9H13F2N3S3, calculated (isolated molecules, 298.15 K, ±0.012 eV)

isomer: relative enthalpy (eV)
C[C@H](N[C@]1(SCS)C[C@@H]1C(F)F)c1cnsn1: 0.000
C[C@H](N[C@@]1(SCS)C[C@@H]1C(F)F)c1cnsn1: 0.049
C[C@H](N[C@@]1(SCS)C[C@H]1C(F)F)c1cnsn1: 0.093
C[C@H](N[C@]1(SCS)C[C@H]1C(F)F)c1cnsn1: 0.116